# Geometry (calculated, isolated molecules, Å, at the energy minimum)

18
C5H10N2O
H -2.240 1.268 2.960
O -0.270 1.503 1.529
C 1.665 -0.460 -1.947
H 0.794 -0.841 1.247
C -1.466 0.155 -0.038
H 1.056 -0.625 -2.832
N 0.817 -0.396 -0.779
H 2.345 -1.083 0.420
H 2.376 -1.282 -1.849
N -2.374 0.866 2.050
H 2.227 0.466 -2.086
C -0.514 -0.231 -0.929
H -2.489 0.036 -0.368
C 1.476 -0.430 0.507
H 1.782 0.557 0.850
H -0.859 -0.506 -1.921
C -1.271 0.867 1.227
H -3.056 0.136 1.960

Structure: CN(C)/C=C\C(N)=O

16
C5H9NO
H -1.323 0.788 -0.877
C 0.951 1.200 1.497
C 0.443 -1.266 -1.255
N 0.266 0.508 0.427
H 1.176 -1.713 -1.912
O -1.770 -1.736 -0.490
H -1.038 -2.490 -2.202
H 1.995 0.902 1.516
H 2.008 -0.294 -0.242
H 0.889 2.280 1.355
C -1.111 0.886 0.185
H -1.815 0.258 0.725
C -0.879 -1.841 -1.323
C 0.930 -0.364 -0.347
H -1.228 1.928 0.481
H 0.506 0.953 2.462

Structure: CN(C)/C=C\C=O

18
C6H10N2
C -0.113 0.036 1.449
C 2.426 1.382 -0.537
C -1.724 -1.623 0.711
H -0.740 0.935 1.480
H 0.928 0.323 1.321
H 0.512 0.237 -2.604
C 1.041 1.606 -0.970
C -0.274 -0.622 -0.916
H -1.897 -2.372 -0.057
C 0.393 0.368 -1.539
H 0.492 2.012 -0.124
H -2.604 -0.970 0.762
H -0.202 -0.467 2.410
H -1.616 -2.129 1.669
H -0.674 -1.397 -1.559
N 3.507 1.186 -0.177
H 1.057 2.384 -1.732
N -0.511 -0.889 0.413

Structure: CN(C)/C=C\CC#N

17
C5H10ClN
C 1.395 1.078 2.066
C -0.230 0.362 0.370
Cl 1.346 0.246 3.679
H 2.424 1.404 1.959
H 0.748 1.945 2.161
H 0.368 -2.142 -0.347
H -1.067 0.756 -2.330
H -2.273 0.965 -1.048
C -1.648 0.236 -1.559
C 0.015 -1.491 -1.144
H 0.886 -1.098 -1.684
H -0.585 -2.082 -1.832
H -2.296 -0.491 -2.045
H -0.854 1.197 0.670
N -0.804 -0.438 -0.593
H 1.614 -0.633 0.705
C 0.960 0.186 0.970

Structure: CN(C)/C=C/CCl